**Bonds broken and formed (computed, gas phase, 298.15 K, bond dissociation enthalpies in kcal/mol, ±0.5 kcal/mol)**

OCCc1ncco1 + Br (hydrogen bromide) -> OCCc1nc(Br)co1 + [H][H] (hydrogen): ΔH 17.1 kcal/mol
  broken: C-H in OCCc1ncco1 119.5, Br-H in Br (hydrogen bromide) 87.2
  formed: C-Br in OCCc1nc(Br)co1 85.5, H-H in [H][H] (hydrogen) 104.1